# Bond dissociation enthalpy by substituent, computed (isolated molecules, 298.15 K, ±3 kJ/mol)

{"substituent": "methoxycarbonyl", "molecule": "COC(=O)c1cccc(NC(=O)COC(C)=O)c1", "product": "COC(=O)c1[c]c(NC(=O)COC(C)=O)ccc1 + [H]", "bond_dissociation_enthalpy_kj_per_mol": 480}
{"substituent": "isopropyl", "molecule": "CC(=O)OCC(=O)Nc1cccc(C(C)C)c1", "product": "CC(=O)OCC(=O)Nc1[c]c(C(C)C)ccc1 + [H]", "bond_dissociation_enthalpy_kj_per_mol": 471}
{"substituent": "hydroxymethyl", "molecule": "CC(=O)OCC(=O)Nc1cccc(CO)c1", "product": "CC(=O)OCC(=O)Nc1[c]c(CO)ccc1 + [H]", "bond_dissociation_enthalpy_kj_per_mol": 475}
{"substituent": "hydroxy", "molecule": "CC(=O)OCC(=O)Nc1cccc(O)c1", "product": "CC(=O)OCC(=O)Nc1[c]c(O)ccc1 + [H]", "bond_dissociation_enthalpy_kj_per_mol": 476}
{"substituent": "vinyl", "molecule": "C=Cc1cccc(NC(=O)COC(C)=O)c1", "product": "C=Cc1[c]c(NC(=O)COC(C)=O)ccc1 + [H]", "bond_dissociation_enthalpy_kj_per_mol": 471}
{"substituent": "formyl", "molecule": "CC(=O)OCC(=O)Nc1cccc(C=O)c1", "product": "CC(=O)OCC(=O)Nc1[c]c(C=O)ccc1 + [H]", "bond_dissociation_enthalpy_kj_per_mol": 477}
{"substituent": "fluoro", "molecule": "CC(=O)OCC(=O)Nc1cccc(F)c1", "product": "CC(=O)OCC(=O)Nc1[c]c(F)ccc1 + [H]", "bond_dissociation_enthalpy_kj_per_mol": 484}
{"substituent": "chloro", "molecule": "CC(=O)OCC(=O)Nc1cccc(Cl)c1", "product": "CC(=O)OCC(=O)Nc1[c]c(Cl)ccc1 + [H]", "bond_dissociation_enthalpy_kj_per_mol": 481}
{"substituent": "dimethylamino", "molecule": "CC(=O)OCC(=O)Nc1cccc(N(C)C)c1", "product": "CC(=O)OCC(=O)Nc1[c]c(N(C)C)ccc1 + [H]", "bond_dissociation_enthalpy_kj_per_mol": 467}
{"substituent": "methylthio", "molecule": "CSc1cccc(NC(=O)COC(C)=O)c1", "product": "CSc1[c]c(NC(=O)COC(C)=O)ccc1 + [H]", "bond_dissociation_enthalpy_kj_per_mol": 470}
{"substituent": "cyclopropyl", "molecule": "CC(=O)OCC(=O)Nc1cccc(C2CC2)c1", "product": "CC(=O)OCC(=O)Nc1[c]c(C2CC2)ccc1 + [H]", "bond_dissociation_enthalpy_kj_per_mol": 475}
{"substituent": "ethyl", "molecule": "CCc1cccc(NC(=O)COC(C)=O)c1", "product": "CCc1[c]c(NC(=O)COC(C)=O)ccc1 + [H]", "bond_dissociation_enthalpy_kj_per_mol": 474}
{"substituent": "bromo", "molecule": "CC(=O)OCC(=O)Nc1cccc(Br)c1", "product": "CC(=O)OCC(=O)Nc1[c]c(Br)ccc1 + [H]", "bond_dissociation_enthalpy_kj_per_mol": 479}
{"substituent": "carboxy", "molecule": "CC(=O)OCC(=O)Nc1cccc(C(=O)O)c1", "product": "CC(=O)OCC(=O)Nc1[c]c(C(=O)O)ccc1 + [H]", "bond_dissociation_enthalpy_kj_per_mol": 480}
{"substituent": "acetyl", "molecule": "CC(=O)OCC(=O)Nc1cccc(C(C)=O)c1", "product": "CC(=O)OCC(=O)Nc1[c]c(C(C)=O)ccc1 + [H]", "bond_dissociation_enthalpy_kj_per_mol": 469}
{"substituent": "cyano", "molecule": "CC(=O)OCC(=O)Nc1cccc(C#N)c1", "product": "CC(=O)OCC(=O)Nc1[c]c(C#N)ccc1 + [H]", "bond_dissociation_enthalpy_kj_per_mol": 482}
{"substituent": "nitro", "molecule": "CC(=O)OCC(=O)Nc1cccc([N+](=O)[O-])c1", "product": "CC(=O)OCC(=O)Nc1[c]c([N+](=O)[O-])ccc1 + [H]", "bond_dissociation_enthalpy_kj_per_mol": 486}
{"substituent": "methylsulfonyl", "molecule": "CC(=O)OCC(=O)Nc1cccc(S(C)(=O)=O)c1", "product": "CC(=O)OCC(=O)Nc1[c]c(S(C)(=O)=O)ccc1 + [H]", "bond_dissociation_enthalpy_kj_per_mol": 478}
{"substituent": "carbamoyl", "molecule": "CC(=O)OCC(=O)Nc1cccc(C(N)=O)c1", "product": "CC(=O)OCC(=O)Nc1[c]c(C(N)=O)ccc1 + [H]", "bond_dissociation_enthalpy_kj_per_mol": 462}
{"substituent": "methyl", "molecule": "CC(=O)OCC(=O)Nc1cccc(C)c1", "product": "CC(=O)OCC(=O)Nc1[c]c(C)ccc1 + [H]", "bond_dissociation_enthalpy_kj_per_mol": 473}
{"substituent": "amino", "molecule": "CC(=O)OCC(=O)Nc1cccc(N)c1", "product": "CC(=O)OCC(=O)Nc1[c]c(N)ccc1 + [H]", "bond_dissociation_enthalpy_kj_per_mol": 477}
{"substituent": "acetamido", "molecule": "CC(=O)Nc1cccc(NC(=O)COC(C)=O)c1", "product": "CC(=O)Nc1[c]c(NC(=O)COC(C)=O)ccc1 + [H]", "bond_dissociation_enthalpy_kj_per_mol": 475}
{"substituent": "tert-butyl", "molecule": "CC(=O)OCC(=O)Nc1cccc(C(C)(C)C)c1", "product": "CC(=O)OCC(=O)Nc1[c]c(C(C)(C)C)ccc1 + [H]", "bond_dissociation_enthalpy_kj_per_mol": 467}
{"substituent": "ethynyl", "molecule": "C#Cc1cccc(NC(=O)COC(C)=O)c1", "product": "C#Cc1[c]c(NC(=O)COC(C)=O)ccc1 + [H]", "bond_dissociation_enthalpy_kj_per_mol": 479}
{"substituent": "mercapto", "molecule": "CC(=O)OCC(=O)Nc1cccc(S)c1", "product": "CC(=O)OCC(=O)Nc1[c]c(S)ccc1 + [H]", "bond_dissociation_enthalpy_kj_per_mol": 474}
{"substituent": "H", "molecule": "CC(=O)OCC(=O)Nc1ccccc1", "product": "CC(=O)OCC(=O)Nc1[c]cccc1 + [H]", "bond_dissociation_enthalpy_kj_per_mol": 473}
{"substituent": "trifluoromethyl", "molecule": "CC(=O)OCC(=O)Nc1cccc(C(F)(F)F)c1", "product": "CC(=O)OCC(=O)Nc1[c]c(C(F)(F)F)ccc1 + [H]", "bond_dissociation_enthalpy_kj_per_mol": 480}
{"substituent": "acetoxy", "molecule": "CC(=O)OCC(=O)Nc1cccc(OC(C)=O)c1", "product": "CC(=O)OCC(=O)Nc1[c]c(OC(C)=O)ccc1 + [H]", "bond_dissociation_enthalpy_kj_per_mol": 474}
{"substituent": "aminomethyl", "molecule": "CC(=O)OCC(=O)Nc1cccc(CN)c1", "product": "CC(=O)OCC(=O)Nc1[c]c(CN)ccc1 + [H]", "bond_dissociation_enthalpy_kj_per_mol": 475}
{"substituent": "methoxy", "molecule": "COc1cccc(NC(=O)COC(C)=O)c1", "product": "COc1[c]c(NC(=O)COC(C)=O)ccc1 + [H]", "bond_dissociation_enthalpy_kj_per_mol": 472}